Calculated tautomers (isolated molecules, 298.15 K, from a machine-learned potential, ±0.02 eV)

tautomer A: tautomer B; ΔH (A to B) (eV); ΔG (A to B) (eV); B at equilibrium (%)
- COC(=O)c1cccc(NC(C)=O)c1: COC(=O)c1cccc(N=C(C)O)c1; 0.435; 0.457; <1
- COC(=O)c1cccc(NC(C)=O)c1: C=C(O)Nc1cccc(C(=O)OC)c1; 1.057; 1.084; <1
- COc1cccc(C(C)=O)c1: C=C(O)c1cccc(OC)c1; 0.559; 0.573; <1
- COc1cccc(OC(C)=O)c1: C=C(O)Oc1cccc(OC)c1; 1.063; 1.083; <1
- CS(=O)(=O)c1cccc(O)c1: CS(=O)(=O)C1=CC=CC(=O)C1; 0.800; 0.766; <1